# Bond dissociation enthalpies, computed (isolated molecules, 298.15 K, from a machine-learned potential, ±0.019 eV)

## COCC(=O)S

bond  radicals formed                       bond dissociation enthalpy (eV)
C-H   [CH2]OCC(=O)S + hydrogen atom ([H])   4.236
S-H   COCC(=O)[S] + hydrogen atom ([H])     3.842
C-H   CO[CH]C(=O)S + hydrogen atom ([H])    3.736
C-O   methyl radical ([CH3]) + [O]CC(=O)S   3.642
C-O   methoxy radical (C[O]) + [CH2]C(=O)S  3.443
C-C   [CH2]OC + O=[C]S                      3.324
C-S   COC[C]=O + sulfanyl radical ([SH])    3.235

## COc1ccc(CC(=O)S)cc1

bond  radicals formed                                bond dissociation enthalpy (eV)
C-H   COc1[c]cc(CC(=O)S)cc1 + hydrogen atom ([H])    4.900
C-H   COc1c[c]c(CC(=O)S)cc1 + hydrogen atom ([H])    4.893
C-O   methoxy radical (C[O]) + O=C(S)Cc1cc[c]cc1     4.441
C-C   COc1cc[c]cc1 + [CH2]C(=O)S                     4.288
C-H   [CH2]Oc1ccc(CC(=O)S)cc1 + hydrogen atom ([H])  4.241
S-H   COc1ccc(CC(=O)[S])cc1 + hydrogen atom ([H])    3.774
C-H   COc1ccc([CH]C(=O)S)cc1 + hydrogen atom ([H])   3.561
C-S   COc1ccc(C[C]=O)cc1 + sulfanyl radical ([SH])   3.249
C-C   [CH2]c1ccc(OC)cc1 + O=[C]S                     2.986
C-O   methyl radical ([CH3]) + [O]c1ccc(CC(=O)S)cc1  2.828

## CS(=O)(=O)CC(=O)S

bond  radicals formed                              bond dissociation enthalpy (eV)
C-H   [CH2]S(=O)(=O)CC(=O)S + hydrogen atom ([H])  4.559
C-H   CS(=O)(=O)[CH]C(=O)S + hydrogen atom ([H])   4.280
S-H   CS(=O)(=O)CC(=O)[S] + hydrogen atom ([H])    3.861
C-C   [CH2]S(C)(=O)=O + O=[C]S                     3.504
C-S   CS(=O)(=O)C[C]=O + sulfanyl radical ([SH])   3.268
C-S   methyl radical ([CH3]) + O=C(S)C[S](=O)=O    3.213
C-S   C[S](=O)=O + [CH2]C(=O)S                     2.764

## CSCC(=O)S

bond  radicals formed                      bond dissociation enthalpy (eV)
C-H   [CH2]SCC(=O)S + hydrogen atom ([H])  4.122
C-H   CS[CH]C(=O)S + hydrogen atom ([H])   3.662
S-H   CSCC(=O)[S] + hydrogen atom ([H])    3.636
C-S   methyl radical ([CH3]) + O=C(S)C[S]  3.284
C-S   CSC[C]=O + sulfanyl radical ([SH])   3.224
C-C   [CH2]SC + O=[C]S                     3.173
C-S   C[S] + [CH2]C(=O)S                   2.939